Calculated positions (Å), displacements from the relaxed shape (Å), forces (eV/Å, ±0.009) and work on the way back, half of force times distance (eV), distorted molecules. Atoms in the order of the SMILES, hydrogens last

c1cc(C2CCC2)no1

{"atoms": ["C", "C", "C", "C", "C", "C", "C", "N", "O", "H", "H", "H", "H", "H", "H", "H", "H", "H"],
 "positions": [[1.048, -2.656, -1.327], [1.008, -1.584, -0.394], [-0.001, -0.788, -0.962], [-0.604, 0.56, -0.229], [-1.096, 0.358, 1.164], [-0.45, 1.818, 1.399], [0.481, 1.552, 0.28], [-0.467, -1.062, -2.051], [0.123, -2.429, -2.444], [1.495, -3.45, -1.405], [1.48, -1.739, 0.591], [-1.335, 0.993, -0.854], [-2.182, 0.315, 1.274], [-0.624, -0.37, 1.747], [0.008, 2.093, 2.395], [-1.01, 2.518, 1.16], [0.894, 2.273, -0.49], [1.288, 1.075, 0.484]],
 "displacements": [[0.051, -0.045, 0.023], [0.096, 0.083, -0.007], [0.03, -0.051, -0.048], [-0.075, 0.042, 0.071], [0.006, -0.114, 0.026], [0.005, -0.033, 0.011], [-0.017, -0.009, 0.071], [-0.006, 0.051, 0.042], [-0.069, -0.118, -0.065], [-0.068, 0.071, 0.042], [0.044, -0.106, 0.04], [-0.094, 0.009, 0.126], [-0.003, -0.058, 0.029], [-0.013, -0.064, 0.025], [0.023, 0.053, 0.031], [0.135, -0.14, 0.015], [0.133, -0.101, -0.027], [-0.12, 0.008, -0.065]],
 "forces": [[-6.777, 10.487, -0.343], [0.687, -4.694, -1.632], [0.119, 5.122, 5.786], [3.165, -3.17, -1.766], [-1.203, 3.123, 0.42], [4.998, -5.686, 4.644], [-3.59, 2.373, -4.348], [-1.823, -3.222, -5.287], [2.127, 1.743, 3.735], [4.837, -8.307, -0.606], [-0.436, 0.892, -0.711], [-0.661, 0.48, -0.746], [0.179, -0.186, 0.12], [0.829, -1.103, 0.649], [-0.491, -0.57, -0.89], [-5.759, 6.185, -2.067], [-1.167, 0.053, 1.007], [4.966, -3.523, 2.034]],
 "work": [[0.413], [0.156], [0.268], [0.248], [0.176], [-0.132], [0.135], [0.188], [0.298], [0.472], [0.071], [0.014], [-0.007], [-0.038], [0.035], [0.837], [0.094], [0.378]]}

Sum of the work: 3.604 eV. Energy above the relaxed shape: 3.454 eV

C=CC[C@H](OC(C)=O)[Si](C)(C)C

{"atoms": ["C", "C", "C", "C", "O", "C", "C", "O", "Si", "C", "C", "C", "H", "H", "H", "H", "H", "H", "H", "H", "H", "H", "H", "H", "H", "H", "H", "H", "H", "H"],
 "positions": [[3.072, 1.611, -1.119], [2.602, 0.378, -0.788], [1.673, 0.103, 0.343], [0.337, -0.419, -0.068], [-0.31, 0.553, -0.937], [-0.236, 0.363, -2.294], [-0.808, 1.56, -2.984], [0.216, -0.655, -2.737], [-0.931, -0.77, 1.305], [-0.194, -2.101, 2.443], [-2.495, -1.388, 0.512], [-1.206, 0.792, 2.249], [3.677, 1.691, -1.993], [2.765, 2.465, -0.529], [2.886, -0.474, -1.393], [2.116, -0.656, 1.056], [1.548, 1.052, 0.899], [0.45, -1.337, -0.719], [-0.154, 2.369, -2.925], [-0.939, 1.286, -4.055], [-1.789, 1.829, -2.609], [0.757, -1.757, 2.896], [-0.901, -2.361, 3.254], [0.039, -3.014, 1.86], [-2.346, -2.334, -0.049], [-2.921, -0.662, -0.169], [-3.259, -1.59, 1.291], [-1.95, 0.648, 3.008], [-0.292, 1.124, 2.735], [-1.524, 1.601, 1.623]],
 "displacements": [[0.024, 0.028, 0.003], [-0.003, 0.005, -0.002], [-0.008, -0.006, -0.02], [0.011, 0.012, 0.024], [-0.011, -0.011, 0.01], [0.0, 0.008, -0.017], [0.004, 0.034, 0.033], [-0.006, -0.022, 0.052], [-0.021, 0.008, 0.004], [-0.009, -0.013, 0.025], [-0.003, -0.007, -0.008], [0.002, -0.009, 0.0], [-0.024, -0.036, -0.023], [-0.004, 0.006, 0.022], [0.0, 0.011, -0.006], [-0.007, -0.021, 0.023], [0.01, 0.026, -0.038], [-0.029, -0.004, -0.03], [-0.025, -0.001, -0.006], [-0.009, 0.013, 0.01], [-0.023, 0.013, -0.025], [0.013, -0.002, 0.015], [-0.018, -0.025, 0.034], [0.017, -0.007, -0.008], [-0.022, -0.044, 0.01], [-0.02, -0.036, -0.016], [-0.013, 0.009, 0.014], [0.031, -0.012, 0.002], [0.013, -0.016, -0.023], [0.011, 0.005, 0.045]],
 "forces": [[-1.11, -1.81, 0.708], [0.575, 1.009, -0.437], [0.927, 0.159, 1.332], [-0.971, -1.288, -1.378], [-0.106, 0.638, -0.275], [0.0, -0.298, 1.987], [-1.146, -1.862, -1.857], [-0.027, 0.201, -0.982], [0.655, -0.556, 0.022], [0.1, 0.043, -0.144], [-0.415, -0.777, 0.269], [0.416, -0.015, 0.099], [0.4, 0.418, -0.267], [0.198, 0.148, -0.173], [0.021, -0.013, -0.093], [-0.316, 0.773, -0.69], [-0.016, -0.42, -0.018], [0.074, 0.7, 0.857], [1.045, 1.305, 0.274], [0.171, 0.276, 0.687], [0.087, -0.011, 0.339], [-0.527, -0.136, -0.142], [0.385, 0.058, -0.366], [-0.198, 0.376, 0.337], [0.005, 0.533, 0.319], [-0.039, 0.194, -0.17], [0.386, 0.082, -0.379], [-0.433, -0.056, 0.502], [0.12, -0.071, 0.115], [-0.262, 0.397, -0.477]],
 "work": [[0.038], [-0.002], [0.018], [0.03], [0.004], [0.018], [0.065], [0.028], [0.009], [0.003], [-0.002], [0.0], [0.009], [0.002], [0.0], [0.015], [0.005], [0.015], [0.015], [-0.004], [0.005], [0.004], [0.01], [0.004], [0.01], [0.002], [0.005], [0.006], [0.0], [0.011]]}

Sum of the work: 0.321 eV. Energy above the relaxed shape: 0.321 eV

C=C(C)/N=C/C=C\SC

{"atoms": ["C", "C", "C", "N", "C", "C", "C", "S", "C", "H", "H", "H", "H", "H", "H", "H", "H", "H", "H", "H"],
 "positions": [[1.075, -2.837, 2.497], [0.438, -2.006, 1.821], [-1.077, -1.805, 1.984], [1.124, -1.155, 0.801], [0.498, -0.292, 0.159], [1.167, 0.55, -0.715], [0.642, 1.424, -1.605], [-1.077, 1.687, -1.697], [-1.109, 3.177, -2.776], [2.183, -2.859, 2.328], [0.643, -3.557, 3.208], [-1.408, -2.457, 2.662], [-1.636, -1.976, 1.059], [-1.342, -0.743, 2.247], [-0.606, -0.169, 0.189], [2.259, 0.39, -0.847], [1.181, 1.965, -2.224], [-0.641, 2.918, -3.709], [-0.614, 4.04, -2.291], [-2.151, 3.404, -3.01]],
 "displacements": [[-0.059, -0.014, 0.007], [0.017, -0.071, 0.039], [-0.015, -0.027, 0.03], [-0.011, -0.006, -0.06], [-0.004, -0.002, 0.014], [-0.052, 0.017, 0.088], [0.012, -0.005, 0.013], [0.01, -0.033, 0.02], [-0.033, -0.003, -0.005], [-0.016, 0.041, -0.004], [-0.02, -0.091, -0.011], [0.012, 0.003, -0.058], [-0.042, 0.016, 0.032], [-0.022, 0.017, -0.005], [-0.029, -0.028, -0.032], [-0.032, -0.014, -0.001], [-0.051, -0.05, 0.076], [-0.046, -0.043, 0.012], [-0.034, 0.029, -0.016], [-0.036, -0.038, -0.058]],
 "forces": [[4.911, -4.293, 3.028], [-4.529, 5.565, -4.851], [1.532, 3.173, -2.825], [1.1, -2.941, 3.285], [-3.149, 0.314, 0.04], [2.79, 1.381, -2.792], [-3.159, -2.609, 3.531], [-0.372, 0.717, -0.425], [-0.008, -0.077, 0.596], [-1.088, -0.289, 0.296], [0.171, 0.695, -0.391], [-1.41, -2.294, 2.828], [0.271, -0.154, -0.08], [0.42, -1.056, 0.1], [0.444, -0.044, 0.277], [-0.768, 0.089, 0.497], [2.697, 2.352, -2.816], [0.374, 0.038, -0.319], [-0.343, -0.551, -0.293], [0.118, -0.014, 0.316]],
 "work": [[0.104], [0.331], [0.097], [0.096], [-0.006], [0.184], [-0.011], [0.018], [0.001], [-0.002], [0.031], [0.094], [0.008], [0.014], [0.01], [-0.011], [0.235], [0.011], [0.0], [0.011]]}

Sum of the work: 1.214 eV. Energy above the relaxed shape: 1.156 eV

C=COC/C=C\c1ccc(F)cc1

{"atoms": ["C", "C", "O", "C", "C", "C", "C", "C", "C", "C", "F", "C", "C", "H", "H", "H", "H", "H", "H", "H", "H", "H", "H", "H"],
 "positions": [[0.347, 2.002, 3.156], [-0.504, 2.391, 2.19], [-1.277, 1.601, 1.353], [-1.199, 0.217, 1.547], [-2.047, -0.487, 0.563], [-1.669, -0.992, -0.629], [-0.338, -0.892, -1.202], [0.123, -1.995, -1.946], [1.437, -1.974, -2.504], [2.186, -0.872, -2.337], [3.447, -0.854, -2.91], [1.765, 0.201, -1.662], [0.494, 0.187, -1.051], [0.45, 0.928, 3.402], [0.833, 2.731, 3.742], [-0.65, 3.404, 1.987], [-0.114, -0.061, 1.417], [-1.503, -0.018, 2.602], [-3.063, -0.577, 0.837], [-2.436, -1.52, -1.177], [-0.5, -2.893, -2.124], [1.76, -2.841, -3.106], [2.404, 1.095, -1.567], [0.135, 1.069, -0.559]],
 "displacements": [[0.062, 0.033, -0.008], [0.023, 0.005, -0.001], [-0.009, -0.027, 0.006], [-0.026, -0.001, 0.001], [0.015, -0.021, 0.001], [-0.001, -0.02, -0.014], [-0.015, 0.015, 0.005], [-0.017, -0.004, 0.013], [0.032, 0.012, 0.025], [-0.014, -0.004, 0.015], [0.023, -0.003, -0.006], [-0.006, -0.036, -0.02], [-0.01, -0.027, 0.022], [0.001, -0.003, 0.001], [0.026, 0.019, -0.003], [0.021, -0.031, 0.011], [0.02, 0.036, -0.007], [-0.017, -0.004, 0.035], [0.037, 0.002, -0.008], [-0.03, -0.012, 0.024], [-0.002, -0.037, -0.035], [-0.014, -0.018, -0.003], [-0.011, -0.003, -0.017], [-0.007, -0.017, -0.014]],
 "forces": [[-1.205, -1.773, -0.859], [0.143, -1.822, 0.218], [0.285, 1.619, 0.469], [1.713, -0.668, 0.964], [0.327, -0.056, -0.665], [-0.472, 0.644, 1.064], [-0.252, -1.765, -0.568], [1.213, -0.267, -0.705], [-2.623, -2.508, -0.292], [2.794, -0.305, -1.345], [-1.095, 0.072, 0.507], [-0.662, 2.603, 1.707], [1.084, 0.697, -0.642], [0.157, 0.918, -0.085], [0.481, 0.584, 0.427], [-0.319, 1.306, -0.461], [-0.938, -0.106, 0.264], [0.196, 0.036, -0.832], [-0.956, -0.229, 0.217], [0.119, -0.09, -0.224], [0.381, 0.788, 0.258], [0.027, 0.716, 0.469], [-0.39, -0.66, -0.102], [-0.007, 0.263, 0.217]],
 "work": [[0.063], [0.003], [0.022], [0.021], [-0.003], [0.014], [0.013], [0.014], [0.061], [0.029], [0.014], [0.062], [0.022], [0.001], [-0.011], [0.026], [0.012], [0.016], [0.019], [0.004], [0.019], [0.007], [-0.004], [0.004]]}

Sum of the work: 0.429 eV. Energy above the relaxed shape: 0.426 eV

CS[C@H](CC(=O)O)N=O

{"atoms": ["C", "S", "C", "C", "C", "O", "O", "N", "O", "H", "H", "H", "H", "H", "H", "H"],
 "positions": [[-0.364, -2.782, 0.857], [0.455, -1.854, -0.467], [-0.084, -0.164, 0.016], [0.347, 0.813, -1.007], [-0.064, 2.197, -0.678], [-0.697, 2.51, 0.272], [0.452, 3.135, -1.587], [0.808, 0.085, 1.287], [0.174, -0.107, 2.28], [-1.45, -2.644, 0.811], [-0.166, -3.804, 0.624], [0.08, -2.547, 1.776], [-1.087, -0.092, 0.277], [-0.025, 0.527, -2.013], [1.459, 0.796, -1.163], [0.116, 3.956, -1.288]],
 "displacements": [[0.004, 0.006, 0.031], [0.024, -0.022, 0.005], [-0.051, 0.007, -0.026], [-0.036, 0.006, 0.026], [-0.037, -0.015, 0.004], [0.008, -0.011, 0.011], [-0.004, 0.035, -0.018], [0.022, -0.004, 0.023], [-0.009, 0.016, -0.008], [-0.008, -0.018, -0.005], [-0.011, 0.027, 0.02], [0.041, -0.009, -0.026], [0.005, 0.022, -0.018], [0.044, -0.018, -0.024], [-0.005, 0.016, 0.007], [-0.032, -0.013, -0.007]],
 "forces": [[-0.72, 0.16, -1.641], [-0.613, 0.719, 0.272], [3.079, -0.839, 0.464], [1.223, -0.284, -2.018], [1.343, 1.102, -1.499], [-0.797, 0.431, 0.827], [-0.237, -2.574, 0.522], [-0.944, -0.129, -1.227], [-0.017, -0.049, 0.818], [0.386, 0.175, 0.26], [0.196, -0.791, -0.11], [0.284, 0.395, 1.39], [-1.777, -0.08, 0.563], [-0.058, 0.28, 0.511], [-0.869, 0.038, 0.414], [-0.479, 1.446, 0.455]],
 "work": [[0.026], [0.015], [0.087], [0.049], [0.036], [0.001], [0.049], [0.024], [0.004], [0.004], [0.013], [0.014], [0.01], [0.01], [-0.004], [0.003]]}

Sum of the work: 0.342 eV. Energy above the relaxed shape: 0.346 eV